Electron affinities of radicals (computed, gas phase, 298.15 K, ±0.6 kcal/mol)

| radical | anion | electron affinity (kcal/mol) |
| --- | --- | --- |
| [NH]CNC(=O)Cc1ccc(N)cc1 | [NH-]CNC(=O)Cc1ccc(N)cc1 | 32.6 |
| NCNC(=O)[CH]c1ccc(N)cc1 | NCNC(=O)[CH-]c1ccc(N)cc1 | 39.1 |
| [NH]c1ccc(CC(=O)NCN)cc1 | [NH-]c1ccc(CC(=O)NCN)cc1 | 47.2 |
| CSc1ccc([S])cn1 | CSc1ccc([S-])cn1 | 58.6 |
| [CH2]C(=O)Oc1csc([N+](=O)[O-])n1 | [CH2-]C(=O)Oc1csc([N+](=O)[O-])n1 | 62.5 |
| NC[N]C(=O)Cc1ccc(N)cc1 | NC[N-]C(=O)Cc1ccc(N)cc1 | 64.8 |
| [NH]C(=O)c1ccc2ccc(C3CC3)cc2n1 | [NH-]C(=O)c1ccc2ccc(C3CC3)cc2n1 | 68.8 |